## Vibrations (computed, gas phase, harmonic)

### C(=C/[C@H]1C[C@H]2SCNC[C@H]2S1)/c1cc2ccccc2nn1, C16H17N3S2

Harmonic vibrations (cm^-1): 11, 36, 43, 60, 90, 130, 138, 167, 183, 206, 250, 268, 269, 334, 338, 367, 393, 406, 442, 457, 461, 477, 518, 525, 566, 608, 614, 617, 645, 678, 691, 701, 738, 760, 769, 783, 790, 812, 819, 859, 866, 876, 888, 904, 910, 921, 983, 985, 993, 997, 1005, 1006, 1027, 1029, 1051, 1084, 1110, 1120, 1146, 1160, 1178, 1181, 1195, 1196, 1208, 1242, 1262, 1265, 1280, 1288, 1294, 1311, 1319, 1330, 1335, 1345, 1356, 1398, 1399, 1435, 1438, 1473, 1480, 1482, 1489, 1508, 1516, 1592, 1621, 1666, 1682, 3021, 3031, 3042, 3051, 3056, 3089, 3112, 3122, 3124, 3156, 3179, 3181, 3187, 3193, 3204, 3214, 3511
Zero-point energy: 803 kJ/mol
Entropy at 298.15 K (vibrations below 60 cm^-1 counted as 60): 561.9 J/(mol K)
Rotational constants (GHz): 0.913, 0.104, 0.102

### C(=C\[C@H]1C[C@H]2SCNC[C@H]2S1)/c1cc2ccccc2nn1, C16H17N3S2

Harmonic vibrations (cm^-1): 19, 22, 36, 66, 74, 148, 152, 164, 178, 182, 258, 262, 296, 308, 347, 355, 367, 391, 397, 429, 464, 475, 493, 517, 525, 541, 584, 585, 634, 680, 684, 705, 757, 764, 778, 789, 804, 809, 832, 861, 868, 878, 906, 917, 921, 959, 983, 987, 990, 997, 1006, 1010, 1030, 1041, 1085, 1108, 1132, 1141, 1147, 1154, 1161, 1183, 1186, 1200, 1214, 1220, 1263, 1279, 1284, 1293, 1296, 1318, 1326, 1327, 1338, 1358, 1366, 1381, 1384, 1414, 1428, 1474, 1480, 1482, 1493, 1504, 1520, 1593, 1628, 1665, 1702, 3045, 3053, 3058, 3061, 3063, 3072, 3104, 3115, 3126, 3150, 3174, 3177, 3180, 3193, 3204, 3215, 3517
Zero-point energy: 803 kJ/mol
Entropy at 298.15 K (vibrations below 60 cm^-1 counted as 60): 566.9 J/(mol K)
Rotational constants (GHz): 0.882, 0.083, 0.082

### C(=C/[C@H]1CC[C@@H]2[C@@H]3SCCC[C@]132)/[C@H]1S[C@@H]2CC[C@H]12, C16H22S2

Harmonic vibrations (cm^-1): 20, 28, 41, 73, 106, 140, 146, 187, 190, 220, 256, 270, 301, 317, 338, 358, 406, 456, 465, 485, 500, 526, 591, 616, 643, 649, 659, 709, 717, 731, 786, 797, 827, 836, 838, 854, 867, 875, 906, 920, 931, 956, 962, 979, 990, 996, 1005, 1012, 1025, 1035, 1056, 1062, 1068, 1084, 1108, 1115, 1136, 1141, 1162, 1179, 1198, 1203, 1205, 1223, 1232, 1235, 1244, 1256, 1268, 1277, 1282, 1289, 1290, 1305, 1310, 1318, 1336, 1341, 1351, 1356, 1366, 1376, 1423, 1443, 1474, 1486, 1490, 1493, 1494, 1501, 1508, 1694, 3037, 3040, 3047, 3057, 3058, 3068, 3073, 3078, 3086, 3090, 3093, 3096, 3109, 3116, 3118, 3118, 3121, 3123, 3128, 3137, 3151, 3163
Zero-point energy: 909 kJ/mol
Entropy at 298.15 K (vibrations below 60 cm^-1 counted as 60): 539.7 J/(mol K)
Rotational constants (GHz): 0.683, 0.211, 0.193

### C(=C/[C@H]1CC[C@H]2C[C@H]2SC1)/c1cn[nH]c1, C12H16N2S

Harmonic vibrations (cm^-1): 32, 61, 74, 99, 161, 167, 215, 243, 263, 277, 309, 342, 383, 408, 504, 520, 539, 554, 586, 647, 676, 690, 730, 750, 777, 786, 838, 848, 854, 866, 881, 925, 947, 966, 973, 986, 1006, 1007, 1042, 1064, 1077, 1092, 1099, 1108, 1135, 1144, 1174, 1200, 1217, 1224, 1231, 1262, 1268, 1279, 1314, 1329, 1333, 1350, 1364, 1369, 1394, 1424, 1436, 1448, 1487, 1490, 1494, 1502, 1505, 1602, 1686, 3021, 3040, 3042, 3049, 3067, 3086, 3103, 3140, 3143, 3144, 3158, 3166, 3237, 3238, 3246, 3686
Zero-point energy: 691 kJ/mol
Entropy at 298.15 K (vibrations below 60 cm^-1 counted as 60): 481.0 J/(mol K)
Rotational constants (GHz): 0.962, 0.341, 0.293

### C(=C/[C@H]1CC[C@@H]2C[C@H]2SC1)/c1cn[nH]c1, C12H16N2S

Harmonic vibrations (cm^-1): 30, 63, 82, 115, 156, 179, 209, 237, 282, 296, 324, 333, 386, 405, 419, 505, 517, 544, 583, 652, 689, 706, 727, 742, 783, 806, 821, 858, 860, 881, 904, 927, 947, 964, 984, 988, 998, 1012, 1052, 1068, 1068, 1086, 1095, 1111, 1125, 1151, 1174, 1203, 1221, 1231, 1251, 1258, 1266, 1277, 1303, 1330, 1334, 1338, 1360, 1368, 1384, 1425, 1444, 1448, 1477, 1489, 1497, 1502, 1505, 1603, 1690, 3013, 3031, 3039, 3047, 3068, 3078, 3099, 3136, 3139, 3142, 3146, 3163, 3232, 3236, 3245, 3683
Zero-point energy: 691 kJ/mol
Entropy at 298.15 K (vibrations below 60 cm^-1 counted as 60): 479.1 J/(mol K)
Rotational constants (GHz): 0.998, 0.324, 0.279

### C(=C/[C@H]1CC[C@@H]2C[C@@H]2SC1)/c1cn[nH]c1, C12H16N2S

Harmonic vibrations (cm^-1): 27, 42, 79, 109, 160, 188, 213, 217, 269, 277, 302, 341, 386, 395, 492, 514, 532, 540, 590, 651, 681, 690, 731, 745, 761, 790, 824, 834, 852, 869, 880, 906, 946, 962, 988, 990, 1004, 1025, 1051, 1063, 1075, 1087, 1098, 1124, 1133, 1147, 1173, 1192, 1216, 1222, 1241, 1262, 1271, 1289, 1306, 1328, 1332, 1361, 1363, 1374, 1396, 1425, 1433, 1450, 1462, 1487, 1489, 1496, 1504, 1601, 1689, 3011, 3032, 3037, 3045, 3066, 3081, 3099, 3140, 3143, 3144, 3159, 3162, 3237, 3246, 3269, 3683
Zero-point energy: 691 kJ/mol
Entropy at 298.15 K (vibrations below 60 cm^-1 counted as 60): 481.1 J/(mol K)
Rotational constants (GHz): 1.198, 0.279, 0.249